Calculated positions (Å), relaxed molecules. Atoms in no particular order

24
C10H10N2O2
C -2.896 -0.050 0.266
C -3.834 0.953 0.886
N 1.575 0.838 -1.648
C 2.232 -0.008 -0.740
C 3.254 -2.096 -0.182
H -5.152 1.083 2.202
C 3.349 -0.410 1.335
H 3.507 -3.118 -0.433
C -0.596 0.347 -0.618
H -0.149 1.662 -2.287
O -3.948 2.104 0.559
C 2.555 -1.316 -1.093
H -3.523 -0.763 -0.278
N 3.655 -1.672 1.021
H -0.175 -0.333 0.114
H 3.678 -0.072 2.310
O -4.567 0.390 1.866
C -1.911 0.588 -0.654
C 2.650 0.456 0.505
H -2.308 1.284 -1.385
H 2.266 -1.710 -2.056
H -2.402 -0.613 1.058
H 2.435 1.469 0.813
C 0.308 0.989 -1.567

Bonds of each atom but hydrogen, with their lengths:
C1: C2 1.507, H13 1.094, C18 1.491, H22 1.090
C2: C1 1.507, O11 1.202, O17 1.347
N3: C4 1.404, C24 1.279
C4: N3 1.404, C12 1.393, C19 1.393
C5: H8 1.082, C12 1.388, N14 1.337
C7: N14 1.336, H16 1.083, C19 1.388
C9: H15 1.084, C18 1.337, C24 1.459
O11: C2 1.202
C12: C4 1.393, C5 1.388, H21 1.080
N14: C5 1.337, C7 1.336
O17: C2 1.347, H6 0.967
C18: C1 1.491, C9 1.337, H20 1.085
C19: C4 1.393, C7 1.388, H23 1.080
C24: N3 1.279, C9 1.459, H10 1.086

Double bonds: C2=O11, N3=C24, C9=C18
Aromatic bonds: C4:C12, C4:C19, C5:C12, C5:N14, C7:N14, C7:C19

SMILES: O=C(O)C/C=C/C=N\c1ccncc1

Atoms in the order of the SMILES: O11, C2, O17, C1, C18, C9, C24, N3, C4, C19, C7, N14, C5, C12

34
C16H17N
C -1.342 -3.061 0.970
C 1.254 -0.810 0.160
C -0.740 2.450 -0.066
C 0.202 -3.085 0.994
H 0.139 -1.142 1.962
H -2.249 3.943 -0.385
C -1.362 1.549 -2.622
H -0.516 2.784 0.937
C -0.387 0.907 -1.876
H -1.993 -0.898 0.698
C -3.039 3.321 -2.854
C -1.262 -1.637 0.379
C -0.051 1.350 -0.592
H 1.269 -1.214 -0.857
C 1.833 1.292 1.050
C 1.009 0.687 0.182
C -2.031 2.651 -2.086
H -1.855 -3.825 0.391
H 0.698 -3.565 1.834
C 2.779 0.326 1.703
H 0.132 0.060 -2.301
N -3.851 3.865 -3.476
H 2.750 -1.858 1.379
H -1.243 -1.668 -0.711
C -1.718 3.098 -0.800
H 1.821 2.352 1.269
H 3.803 0.697 1.738
C 2.639 -0.928 0.822
H -1.608 1.207 -3.617
H -1.749 -3.045 1.980
H 3.411 -0.908 0.051
C 0.176 -1.540 0.944
H 2.477 0.137 2.737
H 0.603 -3.490 0.063

Bonds of each atom but hydrogen, with their lengths:
C1: C4 1.544, C12 1.544, H18 1.087, H30 1.089
C2: H14 1.094, C16 1.517, C28 1.540, C32 1.520
C3: H8 1.081, C13 1.400, C25 1.384
C4: C1 1.544, H19 1.087, C32 1.546, H34 1.092
C7: C9 1.385, C17 1.396, H29 1.081
C9: C7 1.385, C13 1.399, H21 1.080
C11: C17 1.433, N22 1.159
C12: C1 1.544, H10 1.087, H24 1.091, C32 1.548
C13: C3 1.400, C9 1.399, C16 1.470
C15: C16 1.341, C20 1.501, H26 1.082
C16: C2 1.517, C13 1.470, C15 1.341
C17: C7 1.396, C11 1.433, C25 1.397
C20: C15 1.501, H27 1.090, C28 1.539, H33 1.094
N22: C11 1.159
C25: C3 1.384, H6 1.081, C17 1.397
C28: C2 1.540, C20 1.539, H23 1.090, H31 1.091
C32: C2 1.520, C4 1.546, H5 1.094, C12 1.548

Double bond: C15=C16
Triple bond: C11#N22
Aromatic bonds: C3:C13, C3:C25, C7:C9, C7:C17, C9:C13, C17:C25

SMILES: N#Cc1ccc(C2=CCC[C@H]2C2CCC2)cc1

Atoms in the order of the SMILES: N22, C11, C17, C7, C9, C13, C16, C15, C20, C28, C2, C32, C4, C1, C12, C3, C25

21
C5H10BClO4
H 1.651 -0.946 -2.441
H -1.274 -1.188 3.984
O -1.675 -1.500 0.898
C -0.220 0.288 2.153
H -0.020 1.512 -1.728
B -1.209 -0.970 2.045
C 0.925 0.414 -0.157
H -1.243 -0.346 -2.374
H 1.153 -0.624 0.090
H 1.856 0.984 -0.125
C -0.014 1.034 0.875
H -0.602 0.984 2.901
Cl 0.541 0.118 -4.215
H 2.157 0.754 -2.633
C 0.316 0.490 -1.542
C 1.311 0.074 -2.603
O -0.565 2.085 0.632
O -0.798 -0.393 -1.524
H -1.418 -1.072 0.071
H 0.742 -0.100 2.505
O -1.612 -1.596 3.189

Bonds of each atom but hydrogen, with their lengths:
O3: B6 1.347, H19 0.966
C4: B6 1.604, C11 1.494, H12 1.091, H20 1.095
B6: O3 1.347, C4 1.604, O21 1.365
C7: H9 1.091, H10 1.092, C11 1.527, C15 1.515
C11: C4 1.494, C7 1.527, O17 1.211
Cl13: C16 1.787
C15: H5 1.092, C7 1.515, C16 1.513, O18 1.422
C16: H1 1.087, Cl13 1.787, H14 1.086, C15 1.513
O17: C11 1.211
O18: H8 0.961, C15 1.422
O21: H2 0.955, B6 1.365

Double bond: C11=O17

SMILES: O=C(CB(O)O)C[C@H](O)CCl

Atoms in the order of the SMILES: O17, C11, C4, B6, O21, O3, C7, C15, O18, C16, Cl13